A relaxed molecule: calculated positions (Å); atoms in no particular order

atom x y z
C1 1.236 -2.466 -1.200
O2 -1.218 -0.859 2.323
H3 -0.617 -2.774 2.018
H4 -2.998 0.151 0.697
H5 0.561 3.305 2.065
C6 1.300 -1.065 -1.739
H7 1.742 -0.408 -0.992
H8 0.578 0.953 2.883
H9 -3.029 2.501 -0.128
H10 3.124 -1.373 -2.859
C11 -2.230 0.854 0.983
C12 -0.199 1.308 2.224
F13 2.140 0.269 -3.481
H14 0.290 -0.692 -1.904
C15 -0.218 2.620 1.762
C16 -1.233 3.050 0.913
O17 0.563 -2.673 -0.030
C18 2.101 -1.040 -3.019
C19 -1.207 0.449 1.822
O20 1.737 -3.421 -1.723
H21 1.645 -1.657 -3.790
H22 -1.243 4.068 0.556
C23 -2.238 2.168 0.528
C24 -0.583 -1.781 1.591
N25 -0.004 -1.485 0.497

Bonds of each atom but hydrogen, with their lengths:
C1: C6 1.502, O17 1.366, O20 1.199
O2: C19 1.401, C24 1.338
C6: C1 1.502, H7 1.089, H14 1.089, C18 1.510
C11: H4 1.080, C19 1.384, C23 1.391
C12: H8 1.079, C15 1.391, C19 1.384
F13: C18 1.389
C15: H5 1.081, C12 1.391, C16 1.391
C16: C15 1.391, H22 1.079, C23 1.391
O17: C1 1.366, N25 1.418
C18: C6 1.510, H10 1.088, F13 1.389, H21 1.088
C19: O2 1.401, C11 1.384, C12 1.384
O20: C1 1.199
C23: H9 1.080, C11 1.391, C16 1.391
C24: O2 1.338, H3 1.081, N25 1.273
N25: O17 1.418, C24 1.273

Double bonds: C1=O20, C24=N25
Aromatic bonds: C11:C19, C11:C23, C12:C15, C12:C19, C15:C16, C16:C23

SMILES: O=C(CCF)O/N=C/Oc1ccccc1

Atoms in the order of the SMILES: O20, C1, C6, C18, F13, O17, N25, C24, O2, C19, C12, C15, C16, C23, C11